Calculated acidities (gas phase, 298.15 K, ±0.02 eV)

COC(=O)COC(=O)C(O)Br

ion formed: atom, deprotonation enthalpy (eV)
COC(=O)[CH-]OC(=O)C(O)Br: C, 15.384
COC(=O)COC(=O)[C-](O)Br: C, 15.696

CC=CC(=O)CC#N

CC=CC(=O)[CH-]C#N: C, 14.551

COC(=O)c1ccccc1NC(C)=O

COC(=O)c1ccccc1[N-]C(C)=O: N, 15.194
[CH2-]C(=O)Nc1ccccc1C(=O)OC: C, 15.845

CC(C)C1Oc2ccc(O)c(S(=O)(=O)Nc3cnsc3)c2C1N

CC(C)C1Oc2ccc(O)c(S(=O)(=O)[N-]c3cnsc3)c2C1N: N, 13.895
CC(C)C1Oc2ccc([O-])c(S(=O)(=O)Nc3cnsc3)c2C1N: O, 14.121

COC(=O)CN(C)C(=O)COC(C)=O

COC(=O)[CH-]N(C)C(=O)COC(C)=O: C, 15.228
[CH2-]C(=O)OCC(=O)N(C)CC(=O)OC: C, 15.601
COC(=O)CN(C)C(=O)[CH-]OC(C)=O: C, 15.882

CN(C)CNC(=O)OCO

CN(C)C[N-]C(=O)OCO: N, 15.214